# Reaction enthalpies from bond strengths, calculated (gas phase, 298.15 K, bond dissociation enthalpies in kJ/mol, ±3 kJ/mol)

C=CCOCC=Cc1ccc(C#N)cc1 + methane (C) -> Cc1ccc(C#N)cc1 + C=CCOCC=C: ΔH 29 kJ/mol
  broken: C-C in C=CCOCC=Cc1ccc(C#N)cc1 492, C-H in methane (C) 438
  formed: C-C in Cc1ccc(C#N)cc1 436, C-H in C=CCOCC=C 465

C=CCOCC=Cc1ccc(C)cc1 + water (O) -> C=CCOCC=CO + toluene (Cc1ccccc1): ΔH 45 kJ/mol
  broken: C-C in C=CCOCC=Cc1ccc(C)cc1 491, O-H in water (O) 496
  formed: C-O in C=CCOCC=CO 470, C-H in toluene (Cc1ccccc1) 472